A distorted molecule: calculated positions (Å) and forces (eV/Å, ±0.009); atoms in the order of the SMILES, hydrogens last

C=C/C=C(\F)C(=O)CC(=O)O:

Energy above the relaxed shape: 3.469 eV

18
positions, forces
C 3.769 -0.185 -0.583 5.674 0.256 -1.174
C 2.611 0.319 -0.217 5.101 3.340 -1.434
C 1.663 -0.542 -0.018 -11.638 -4.307 2.343
C 0.276 -0.062 0.334 4.695 -6.835 -1.443
F 0.009 1.148 0.410 -0.465 5.351 0.270
C -0.902 -0.921 0.606 3.969 -3.196 0.205
O -0.813 -2.171 0.654 -0.468 2.332 -0.233
C -2.071 -0.176 0.899 -4.520 1.586 2.540
C -2.522 0.573 -0.321 -3.584 0.153 -2.977
O -2.235 0.430 -1.520 0.320 0.378 3.372
O -3.732 1.306 -0.029 2.016 -0.002 -3.222
H 4.767 0.384 -0.769 -2.225 -0.265 0.355
H 4.036 -1.209 -0.716 -0.702 -0.904 0.138
H 2.705 1.393 -0.235 -1.451 0.289 0.595
H 1.606 -1.739 -0.129 0.843 3.099 0.276
H -2.960 -0.969 1.179 2.087 2.233 -0.591
H -1.999 0.716 1.756 0.033 -2.713 -1.951
H -3.939 1.626 -1.007 0.316 -0.797 2.934